Enthalpies of isomers (calculated, isolated molecules, 298.15 K)

C6H12N2 (±0.18 kcal/mol)

isomer: enthalpy above the lowest of these (kcal/mol)
C/N=C/C=C/N(C)C: 0.0
C/N=C\C=C\N(C)C: 2.6
C/N=C/C=C\N(C)C: 5.5
C/N=C\C=C/N(C)C: 8.0

C5H7Br (±0.16 kcal/mol)

Br/C=C\C1CC1: 0.0
Br/C=C/C1CC1: 1.8

C16H28N4OS3 (±0.3 kcal/mol)

CC[C@H](C)c1nnn(CS[C@@H]2CCS[C@H]3CCCC[C@]3(SC)O2)n1: 0.0
CC[C@H](C)c1nnn(CS[C@H]2CCS[C@@H]3CCCC[C@]3(SC)O2)n1: 1.0
CC[C@H](C)c1nnn(CS[C@H]2CCS[C@H]3CCCC[C@@]3(SC)O2)n1: 1.2
CC[C@H](C)c1nnn(CS[C@H]2CCS[C@H]3CCCC[C@]3(SC)O2)n1: 1.7

C6H7ClN2O2 (±0.5 kcal/mol)

Cc1cnn(C(=O)OCCl)c1: 0.0
COc1ncc(OCCl)cn1: 11.0
CC(=O)Nc1cc(CCl)no1: 11.3
Oc1cc(OCCCl)cnn1: 18.6
N#CCCC(=O)O/N=C/CCl: 30.8